Geometry (calculated, gas phase, Å, at the energy minimum)

**C#CCNC(=O)c1cccc(C(=O)O)c1, C11H9NO3**

Rotational constants (GHz): 0.937, 0.327, 0.245

24
C#CCNC(=O)c1cccc(C(=O)O)c1
C 0.637 -0.233 -3.067
H -0.968 0.254 1.538
H -2.400 -2.153 2.252
H 2.457 0.905 -3.217
H -2.315 0.642 5.436
C -2.441 -0.413 3.435
C 1.699 0.508 -2.560
H 0.566 -0.414 -4.129
C -0.330 -0.742 -2.211
C 0.814 0.226 -0.328
O 3.020 1.727 0.593
C -0.251 -0.507 -0.837
C 1.787 0.733 -1.188
O 3.788 1.947 -1.499
H 4.460 2.430 -1.002
O -2.057 -1.985 -0.380
N -1.454 -0.581 1.270
C -2.371 0.152 4.495
C -2.510 -1.075 2.136
H 0.941 0.402 0.731
H -3.486 -0.906 1.678
C -1.329 -1.091 0.021
H -1.157 -1.330 -2.581
C 2.901 1.505 -0.586

**C#CCNC(=O)c1cccc(C)c1, C11H11NO**

Rotational constants (GHz): 2.076, 0.366, 0.317

24
C#CCNC(=O)c1cccc(C)c1
H -1.536 -1.193 -3.369
H 0.119 -1.909 0.676
C -0.460 -1.255 -3.216
C 0.104 3.088 2.695
H 1.098 3.530 2.620
N -0.178 -1.088 -1.803
H -0.179 3.086 3.746
C -0.223 0.182 0.263
C 0.476 -0.684 2.396
C -0.248 1.466 0.803
C 0.099 1.695 2.130
H 0.855 -4.539 -4.386
H 0.719 0.761 3.960
H 0.553 -1.640 -1.395
H -0.012 -0.445 -3.797
H -0.587 3.730 2.153
H -0.553 2.282 0.162
C 0.481 -3.604 -4.049
C -0.616 0.034 -1.171
C 0.460 0.603 2.921
C 0.138 -0.899 1.065
C 0.047 -2.543 -3.681
O -1.299 0.863 -1.751
H 0.740 -1.521 3.027

**C#CCNC(=O)c1cccc(C=O)c1, C11H9NO2**

Rotational constants (GHz): 1.036, 0.398, 0.290

23
C#CCNC(=O)c1cccc(C=O)c1
N -1.394 -0.304 1.133
H -5.694 0.741 1.086
H -2.448 -1.739 2.205
H -0.519 0.286 -1.298
C -2.399 -0.654 2.121
C 1.127 1.097 -3.219
H 2.471 -0.898 1.540
C -4.755 0.344 1.383
H -2.115 -0.275 3.104
C 1.503 0.558 -1.894
H 4.249 -0.217 -0.064
H -1.606 0.419 0.470
C 0.512 0.185 -0.986
C -0.129 -0.763 1.283
O 0.181 -1.497 2.208
C 2.846 0.419 -1.563
C -3.696 -0.115 1.727
H 3.605 0.712 -2.278
O -0.013 1.250 -3.591
C 3.206 -0.102 -0.324
C 0.869 -0.329 0.254
C 2.221 -0.478 0.576
H 1.977 1.361 -3.873

**C#CCNC(=O)c1cccc(Cl)c1, C10H8ClNO**

Rotational constants (GHz): 1.094, 0.366, 0.278

21
C#CCNC(=O)c1cccc(Cl)c1
O 1.569 -1.004 1.417
C 0.991 0.265 -3.397
H 0.187 0.025 3.399
C 0.095 1.005 -2.637
H 2.256 -1.657 -0.895
H -0.726 1.414 -0.711
H 2.473 -1.277 -3.349
H -0.635 -1.471 3.013
C -2.958 0.627 3.714
C 0.655 -0.467 0.813
C 1.770 -0.700 -2.767
C 0.737 -0.182 -0.654
Cl -0.866 2.225 -3.402
C -1.912 0.167 3.335
H -3.877 1.031 4.061
H -1.301 0.157 0.905
H 1.077 0.451 -4.457
C -0.043 0.794 -1.272
C -0.655 -0.392 2.849
C 1.650 -0.921 -1.403
N -0.488 -0.089 1.438